**Bond dissociation enthalpy by substituent, calculated (gas phase, 298.15 K, ±0.5 kcal/mol)**

substituent	molecule	product	bond dissociation enthalpy (kcal/mol)
phenoxy	O=C(COC(F)(F)F)NCOc1ccccc1	O=[C]COC(F)(F)F + [NH]COc1ccccc1	100.4
H	CNC(=O)COC(F)(F)F	C[NH] + O=[C]COC(F)(F)F	100.6
acetyl	CC(=O)CNC(=O)COC(F)(F)F	CC(=O)C[NH] + O=[C]COC(F)(F)F	101.3
2-thienyl	O=C(COC(F)(F)F)NCc1cccs1	O=[C]COC(F)(F)F + [NH]Cc1cccs1	101.3
4-methylphenyl	Cc1ccc(CNC(=O)COC(F)(F)F)cc1	Cc1ccc(C[NH])cc1 + O=[C]COC(F)(F)F	101.3
aminomethyl	NCCNC(=O)COC(F)(F)F	[NH]CCN + O=[C]COC(F)(F)F	101.3

substituent	molecule	product	bond dissociation enthalpy (kcal/mol)
dimethylamino	CN(C)c1cnc(O)cn1	CN(C)c1[c]nc(O)cn1 + [H]	106.0
phenyl	Oc1cnc(-c2ccccc2)cn1	Oc1cnc(-c2ccccc2)[c]n1 + [H]	106.9
tert-butyl	CC(C)(C)c1cnc(O)cn1	CC(C)(C)c1[c]nc(O)cn1 + [H]	107.4
amino	Nc1cnc(O)cn1	Nc1[c]nc(O)cn1 + [H]	107.5
vinyl	C=Cc1cnc(O)cn1	C=Cc1[c]nc(O)cn1 + [H]	108.2
hydroxymethyl	OCc1cnc(O)cn1	OCc1[c]nc(O)cn1 + [H]	108.3
benzyl	Oc1cnc(Cc2ccccc2)cn1	Oc1cnc(Cc2ccccc2)[c]n1 + [H]	108.3
ethyl	CCc1cnc(O)cn1	CCc1[c]nc(O)cn1 + [H]	108.3
cyclopropyl	Oc1cnc(C2CC2)cn1	Oc1cnc(C2CC2)[c]n1 + [H]	108.4
isopropyl	CC(C)c1cnc(O)cn1	CC(C)c1[c]nc(O)cn1 + [H]	108.4
aminomethyl	NCc1cnc(O)cn1	NCc1[c]nc(O)cn1 + [H]	108.4
methylthio	CSc1cnc(O)cn1	CSc1[c]nc(O)cn1 + [H]	108.5
mercapto	Oc1cnc(S)cn1	Oc1cnc(S)[c]n1 + [H]	108.7
H	Oc1cnccn1	Oc1cnc[c]n1 + [H]	108.7
methoxy	COc1cnc(O)cn1	COc1[c]nc(O)cn1 + [H]	109.1
ethynyl	C#Cc1cnc(O)cn1	C#Cc1[c]nc(O)cn1 + [H]	109.4
hydroxy	Oc1cnc(O)cn1	Oc1[c]nc(O)cn1 + [H]	109.5
acetoxy	CC(=O)Oc1cnc(O)cn1	CC(=O)Oc1[c]nc(O)cn1 + [H]	109.5
fluoro	Oc1cnc(F)cn1	Oc1cnc(F)[c]n1 + [H]	109.7
trifluoromethyl	Oc1cnc(C(F)(F)F)cn1	Oc1cnc(C(F)(F)F)[c]n1 + [H]	109.9
chloro	Oc1cnc(Cl)cn1	Oc1cnc(Cl)[c]n1 + [H]	109.9
cyano	N#Cc1cnc(O)cn1	N#Cc1[c]nc(O)cn1 + [H]	109.9
bromo	Oc1cnc(Br)cn1	Oc1cnc(Br)[c]n1 + [H]	109.9
methoxycarbonyl	COC(=O)c1cnc(O)cn1	COC(=O)c1[c]nc(O)cn1 + [H]	110.3
acetyl	CC(=O)c1cnc(O)cn1	CC(=O)c1[c]nc(O)cn1 + [H]	110.3
formyl	O=Cc1cnc(O)cn1	O=Cc1[c]nc(O)cn1 + [H]	110.3
acetamido	CC(=O)Nc1cnc(O)cn1	CC(=O)Nc1[c]nc(O)cn1 + [H]	110.3
methylsulfonyl	CS(=O)(=O)c1cnc(O)cn1	CS(=O)(=O)c1[c]nc(O)cn1 + [H]	110.6
nitro	O=[N+]([O-])c1cnc(O)cn1	O=[N+]([O-])c1[c]nc(O)cn1 + [H]	110.7
carbamoyl	NC(=O)c1cnc(O)cn1	NC(=O)c1[c]nc(O)cn1 + [H]	111.0
carboxy	O=C(O)c1cnc(O)cn1	O=C(O)c1[c]nc(O)cn1 + [H]	111.2

substituent	molecule	product	bond dissociation enthalpy (kcal/mol)
fluoro	CCCOCF	[CH2]CC + [O]CF	84.6
acetoxy	CCCOCOC(C)=O	[CH2]CC + CC(=O)OC[O]	84.7
hydroxy	CCCOCO	[CH2]CC + [O]CO	85.0
acetamido	CCCOCNC(C)=O	[CH2]CC + CC(=O)NC[O]	85.3
dimethylamino	CCCOCN(C)C	[CH2]CC + CN(C)C[O]	85.5
methylthio	CCCOCSC	[CH2]CC + CSC[O]	85.5
cyclopropyl	CCCOCC1CC1	[CH2]CC + [O]CC1CC1	85.5
amino	CCCOCN	[CH2]CC + NC[O]	85.5
acetyl	CCCOCC(C)=O	[CH2]CC + CC(=O)C[O]	85.6
methoxy	CCCOCOC	[CH2]CC + COC[O]	85.6
tert-butyl	CCCOCC(C)(C)C	[CH2]CC + CC(C)(C)C[O]	85.6
H	CCCOC	[CH2]CC + C[O]	85.9
isopropyl	CCCOCC(C)C	[CH2]CC + CC(C)C[O]	86.0
ethyl	CCCOCCC	[CH2]CC + CCC[O]	86.1
carbamoyl	CCCOCC(N)=O	[CH2]CC + NC(=O)C[O]	86.1
mercapto	CCCOCS	[CH2]CC + [O]CS	86.1
methyl	CCCOCC	[CH2]CC + CC[O]	86.1
vinyl	C=CCOCCC	C=CC[O] + [CH2]CC	86.2
aminomethyl	CCCOCCN	[CH2]CC + NCC[O]	86.3
benzyl	CCCOCCc1ccccc1	[CH2]CC + [O]CCc1ccccc1	86.4
phenyl	CCCOCc1ccccc1	[CH2]CC + [O]Cc1ccccc1	86.4
formyl	CCCOCC=O	[CH2]CC + [O]CC=O	86.5
isopropenyl	C=C(C)COCCC	C=C(C)C[O] + [CH2]CC	86.5
chloro	CCCOCCl	[CH2]CC + [O]CCl	86.6
hydroxymethyl	CCCOCCO	[CH2]CC + [O]CCO	86.8
bromo	CCCOCBr	[CH2]CC + [O]CBr	87.0
trifluoromethyl	CCCOCC(F)(F)F	[CH2]CC + [O]CC(F)(F)F	87.2
carboxy	CCCOCC(=O)O	[CH2]CC + [O]CC(=O)O	87.3
ethynyl	C#CCOCCC	C#CC[O] + [CH2]CC	87.3
2-hydroxyethyl	CCCOCCCO	[CH2]CC + [O]CCCO	87.5
methoxycarbonyl	CCCOCC(=O)OC	[CH2]CC + COC(=O)C[O]	87.9
nitro	CCCOC[N+](=O)[O-]	[CH2]CC + [O]C[N+](=O)[O-]	88.4
cyano	CCCOCC#N	[CH2]CC + N#CC[O]	89.0
methylsulfonyl	CCCOCS(C)(=O)=O	[CH2]CC + CS(=O)(=O)C[O]	89.0